Reaction energies, calculated (gas phase, 298.15 K, machine-learned potential, ±3 kJ/mol)

reaction	heat of reaction (kJ/mol)	Gibbs energy of reaction (kJ/mol)
CC(=O)NC1CC(C(C)(C)C)C(Cl)O1 + hydrogen chloride, Cl ⇌ CC(=O)NC1CC(C(C)(C)C)CO1 + chlorine, ClCl	147.6	143.3
CC(=O)NC1CC(C(C)(C)CCl)CO1 + hydrogen chloride, Cl ⇌ CC(=O)NC1CC(C(C)(C)C)CO1 + chlorine, ClCl	120.4	117.0